# Effects of one substituent (calculated, gas phase, 298.15 K, machine-learned potential, ±2 kJ/mol)

## Bond dissociation enthalpy

substituent: molecule, product, bond dissociation enthalpy (kJ/mol)
vinyl: C=CCOC(=O)NCBr, C=C[CH]OC(=O)NCBr + [H], 345.1
phenyl: O=C(NCBr)OCc1ccccc1, O=C(NCBr)O[CH]c1ccccc1 + [H], 363.7
ethynyl: C#CCOC(=O)NCBr, C#C[CH]OC(=O)NCBr + [H], 366.3
formyl: O=CCOC(=O)NCBr, O=C[CH]OC(=O)NCBr + [H], 371.8
acetyl: CC(=O)COC(=O)NCBr, CC(=O)[CH]OC(=O)NCBr + [H], 377.5
cyano: N#CCOC(=O)NCBr, N#C[CH]OC(=O)NCBr + [H], 378.9
carboxy: O=C(O)COC(=O)NCBr, O=C(O)[CH]OC(=O)NCBr + [H], 388.5
carbamoyl: NC(=O)COC(=O)NCBr, NC(=O)[CH]OC(=O)NCBr + [H], 392.8
methoxycarbonyl: COC(=O)COC(=O)NCBr, COC(=O)[CH]OC(=O)NCBr + [H], 394.8
methylthio: CSCOC(=O)NCBr, CS[CH]OC(=O)NCBr + [H], 398.7
dimethylamino: CN(C)COC(=O)NCBr, CN(C)[CH]OC(=O)NCBr + [H], 403.9
cyclopropyl: O=C(NCBr)OCC1CC1, O=C(NCBr)O[CH]C1CC1 + [H], 405.0
chloro: O=C(NCBr)OCCl, O=C(NCBr)O[CH]Cl + [H], 409.1
methoxy: COCOC(=O)NCBr, CO[CH]OC(=O)NCBr + [H], 411.4
hydroxy: O=C(NCBr)OCO, O=C(NCBr)O[CH]O + [H], 412.4
aminomethyl: NCCOC(=O)NCBr, NC[CH]OC(=O)NCBr + [H], 412.8
isopropyl: CC(C)COC(=O)NCBr, CC(C)[CH]OC(=O)NCBr + [H], 412.8
mercapto: O=C(NCBr)OCS, O=C(NCBr)O[CH]S + [H], 413.4
amino: NCOC(=O)NCBr, N[CH]OC(=O)NCBr + [H], 414.0
tert-butyl: CC(C)(C)COC(=O)NCBr, CC(C)(C)[CH]OC(=O)NCBr + [H], 414.2
ethyl: CCCOC(=O)NCBr, CC[CH]OC(=O)NCBr + [H], 414.6
benzyl: O=C(NCBr)OCCc1ccccc1, O=C(NCBr)O[CH]Cc1ccccc1 + [H], 415.3
methyl: CCOC(=O)NCBr, C[CH]OC(=O)NCBr + [H], 416.1
H: COC(=O)NCBr, [CH2]OC(=O)NCBr + [H], 417.6
bromo: O=C(NCBr)OCBr, O=C(NCBr)O[CH]Br + [H], 418.0
trifluoromethyl: O=C(NCBr)OCC(F)(F)F, O=C(NCBr)O[CH]C(F)(F)F + [H], 418.9
hydroxymethyl: O=C(NCBr)OCCO, O=C(NCBr)O[CH]CO + [H], 418.9
methylsulfonyl: CS(=O)(=O)COC(=O)NCBr, CS(=O)(=O)[CH]OC(=O)NCBr + [H], 419.0
nitro: O=C(NCBr)OC[N+](=O)[O-], O=C(NCBr)O[CH][N+](=O)[O-] + [H], 420.1
fluoro: O=C(NCBr)OCF, O=C(NCBr)O[CH]F + [H], 428.1
acetoxy: CC(=O)OCOC(=O)NCBr, CC(=O)O[CH]OC(=O)NCBr + [H], 430.1

## Deprotonation enthalpy

substituent: molecule, product, deprotonation enthalpy (kJ/mol)
cyano: N#CC(N)C(=O)OCBr, N#CC([NH-])C(=O)OCBr, 1520.6
trifluoromethyl: NC(C(=O)OCBr)C(F)(F)F, [NH-]C(C(=O)OCBr)C(F)(F)F, 1539.2
carbamoyl: NC(=O)C(N)C(=O)OCBr, [NH-]C(C(N)=O)C(=O)OCBr, 1541.8
acetamido: CC(=O)NC(N)C(=O)OCBr, CC(=O)NC([NH-])C(=O)OCBr, 1542.7
hydroxy: NC(O)C(=O)OCBr, [NH-]C(O)C(=O)OCBr, 1546.1
hydroxymethyl: NC(CO)C(=O)OCBr, [NH-]C(CO)C(=O)OCBr, 1552.0
acetyl: CC(=O)C(N)C(=O)OCBr, CC(=O)C([NH-])C(=O)OCBr, 1552.9
formyl: NC(C=O)C(=O)OCBr, [NH-]C(C=O)C(=O)OCBr, 1553.9
methoxy: COC(N)C(=O)OCBr, COC([NH-])C(=O)OCBr, 1555.1
ethynyl: C#CC(N)C(=O)OCBr, C#CC([NH-])C(=O)OCBr, 1555.4
phenyl: NC(C(=O)OCBr)c1ccccc1, [NH-]C(C(=O)OCBr)c1ccccc1, 1563.5
methoxycarbonyl: COC(=O)C(N)C(=O)OCBr, COC(=O)C([NH-])C(=O)OCBr, 1566.3
dimethylamino: CN(C)C(N)C(=O)OCBr, CN(C)C([NH-])C(=O)OCBr, 1567.7
amino: NC(N)C(=O)OCBr, [NH-]C(N)C(=O)OCBr, 1572.6
benzyl: NC(Cc1ccccc1)C(=O)OCBr, [NH-]C(Cc1ccccc1)C(=O)OCBr, 1575.0
tert-butyl: CC(C)(C)C(N)C(=O)OCBr, CC(C)(C)C([NH-])C(=O)OCBr, 1577.6
cyclopropyl: NC(C(=O)OCBr)C1CC1, [NH-]C(C(=O)OCBr)C1CC1, 1579.6
vinyl: C=CC(N)C(=O)OCBr, C=CC([NH-])C(=O)OCBr, 1579.7
isopropyl: CC(C)C(N)C(=O)OCBr, CC(C)C([NH-])C(=O)OCBr, 1581.1
aminomethyl: NCC(N)C(=O)OCBr, [NH-]C(CN)C(=O)OCBr, 1583.8
H: NCC(=O)OCBr, [NH-]CC(=O)OCBr, 1584.9
methyl: CC(N)C(=O)OCBr, CC([NH-])C(=O)OCBr, 1585.2
ethyl: CCC(N)C(=O)OCBr, CCC([NH-])C(=O)OCBr, 1586.1

substituent: molecule, product, deprotonation enthalpy (kJ/mol)
carboxy: C=CCC(=O)NCC(=O)O, C=CCC(=O)[N-]CC(=O)O, 1408.8
methylsulfonyl: C=CCC(=O)NCS(C)(=O)=O, C=CCC(=O)[N-]CS(C)(=O)=O, 1422.1
cyano: C=CCC(=O)NCC#N, C=CCC(=O)[N-]CC#N, 1431.1
nitro: C=CCC(=O)NC[N+](=O)[O-], C=CCC(=O)[N-]C[N+](=O)[O-], 1432.5
carbamoyl: C=CCC(=O)NCC(N)=O, C=CCC(=O)[N-]CC(N)=O, 1446.1
trifluoromethyl: C=CCC(=O)NCC(F)(F)F, C=CCC(=O)[N-]CC(F)(F)F, 1448.3
chloro: C=CCC(=O)NCCl, C=CCC(=O)[N-]CCl, 1451.7
phenoxy: C=CCC(=O)NCOc1ccccc1, C=CCC(=O)[N-]COc1ccccc1, 1455.7
acetamido: C=CCC(=O)NCNC(C)=O, C=CCC(=O)[N-]CNC(C)=O, 1456.0
hydroxymethyl: C=CCC(=O)NCCO, C=CCC(=O)[N-]CCO, 1456.1
acetyl: C=CCC(=O)NCC(C)=O, C=CCC(=O)[N-]CC(C)=O, 1460.7
formyl: C=CCC(=O)NCC=O, C=CCC(=O)[N-]CC=O, 1461.4
mercapto: C=CCC(=O)NCS, C=CCC(=O)[N-]CS, 1461.8
4-chlorophenyl: C=CCC(=O)NCc1ccc(Cl)cc1, C=CCC(=O)[N-]Cc1ccc(Cl)cc1, 1463.9
fluoro: C=CCC(=O)NCF, C=CCC(=O)[N-]CF, 1468.1
hydroxy: C=CCC(=O)NCO, C=CCC(=O)[N-]CO, 1469.1
acetoxy: C=CCC(=O)NCOC(C)=O, C=CCC(=O)[N-]COC(C)=O, 1469.3
methylthio: C=CCC(=O)NCSC, C=CCC(=O)[N-]CSC, 1470.0
ethynyl: C#CCNC(=O)CC=C, C#CC[N-]C(=O)CC=C, 1473.4
dimethylphosphino: C=CCC(=O)NCP(C)C, C=CCC(=O)[N-]CP(C)C, 1473.7
methoxycarbonyl: C=CCC(=O)NCC(=O)OC, C=CCC(=O)[N-]CC(=O)OC, 1476.7
phenyl: C=CCC(=O)NCc1ccccc1, C=CCC(=O)[N-]Cc1ccccc1, 1478.8
aminomethyl: C=CCC(=O)NCCN, C=CCC(=O)[N-]CCN, 1482.0
methoxy: C=CCC(=O)NCOC, C=CCC(=O)[N-]COC, 1483.0
benzyl: C=CCC(=O)NCCc1ccccc1, C=CCC(=O)[N-]CCc1ccccc1, 1484.4
dimethylamino: C=CCC(=O)NCN(C)C, C=CCC(=O)[N-]CN(C)C, 1484.9
amino: C=CCC(=O)NCN, C=CCC(=O)[N-]CN, 1486.1
cyclopropyl: C=CCC(=O)NCC1CC1, C=CCC(=O)[N-]CC1CC1, 1486.7
vinyl: C=CCNC(=O)CC=C, C=CC[N-]C(=O)CC=C, 1487.3
tert-butyl: C=CCC(=O)NCC(C)(C)C, C=CCC(=O)[N-]CC(C)(C)C, 1489.7
isopropyl: C=CCC(=O)NCC(C)C, C=CCC(=O)[N-]CC(C)C, 1491.7
methyl: C=CCC(=O)NCC, C=CCC(=O)[N-]CC, 1495.1
ethyl: C=CCC(=O)NCCC, C=CCC(=O)[N-]CCC, 1497.4
H: C=CCC(=O)NC, C=CCC(=O)[N-]C, 1498.1